**Heats of reaction (computed, gas phase, 298.15 K, ±0.8 kcal/mol)**

reaction: type, ΔH (kcal/mol), ΔG (kcal/mol)
- CN(C)COC(=O)C(N)F + O → CN(C)CO + NC(F)C(=O)O: hydrolysis of the C(=O)-O bond, 5.1, 3.7
- CN(C)COC(=O)C(N)F + C → CC(N)F + CN(C)COC=O: exchange of groups with methane, 2.9, 1.0
- CN(C)COC(=O)C(N)F + C → CC(=O)OCN(C)C + NCF: exchange of groups with methane, 1.1, -1.7
- CN(C)COC(=O)C(N)F + ClCl → CN(C)COC(=O)C(N)(F)Cl + Cl: chlorination of a saturated carbon, -29.1, -28.2
- C=CC(OC(C)=O)N(C)C + Br → CC(=O)OC(C(C)Br)N(C)C: addition of hydrogen bromide to the C=C bond, -18.1, -7.2
- C=CC(OC(C)=O)N(C)C + Cl → CC(=O)OC(C(C)Cl)N(C)C: addition of hydrogen chloride to the C=C bond, -16.1, -5.4
- C=CC(OC(C)=O)N(C)C + C=CC=C → CC(=O)OC(C1CC=CCC1)N(C)C: Diels-Alder reaction with 1,3-butadiene, -41.0, -26.0
- C=CC(OC(C)=O)N(C)C + ClCl → C=CC(Cl)(OC(C)=O)N(C)C + Cl: chlorination of a saturated carbon, -27.2, -25.8
- N#CCc1c2cc(C(F)(F)F)ccc2nc2ccnnc12 + O → NC(=O)Cc1c2cc(C(F)(F)F)ccc2nc2ccnnc12: addition of water to the C≡N bond, -23.0, -11.3
- N#CCc1c2cc(C(F)(F)F)ccc2nc2ccnnc12 + ClCl → N#CC(Cl)c1c2cc(C(F)(F)F)ccc2nc2ccnnc12 + Cl: chlorination of a saturated carbon, -21.7, -21.0
- N#CCc1c2cc(C(F)(F)F)ccc2nc2ccnnc12 + O[N+](=O)[O-] → N#CCc1c2cc(C(F)(F)F)c([N+](=O)[O-])cc2nc2ccnnc12 + O: nitration of the aromatic ring with nitric acid, -19.6, -17.9
- N#CCc1c2cc(C(F)(F)F)ccc2nc2ccnnc12 + ClCl → N#CCc1c2cc(C(F)(F)F)ccc2nc2cc(Cl)nnc12 + Cl: chlorination of the aromatic ring, -27.9, -27.3
- NC(=O)c1ccc2ccc(N)cc2n1 + O[N+](=O)[O-] → NC(=O)c1ccc2c([N+](=O)[O-])cc(N)cc2n1 + O: nitration of the aromatic ring with nitric acid, -26.0, -24.6
- NC(=O)c1ccc2ccc(N)cc2n1 + ClCl → NC(=O)c1nc2cc(N)ccc2cc1Cl + Cl: chlorination of the aromatic ring, -22.1, -21.5
- NC(=O)c1ccc2ccc(N)cc2n1 + C → Cc1ccc2ccc(N)cc2n1 + NC=O: exchange of groups with methane, 11.0, 7.9
- NC(=O)c1ccc2ccc(N)cc2n1 + O[N+](=O)[O-] → NC(=O)c1cc([N+](=O)[O-])c2ccc(N)cc2n1 + O: nitration of the aromatic ring with nitric acid, -25.1, -23.7